## Computed enthalpies of isomers (isolated molecules, 298.15 K)

### C12H13BrO (±3 kJ/mol)

isomer,relative enthalpy (kJ/mol)
O=C(/C=C/CBr)CCc1ccccc1,0
O=C(/C=C/CCc1ccccc1)CBr,5
C#C[C@H](Br)CCc1ccc(OC)cc1,155

### C16H14O2 (±1.2 kJ/mol)

isomer,relative enthalpy (kJ/mol)
O=C(O)c1cccc(/C=C/Cc2ccccc2)c1,0
O=C(O)c1cccc(/C=C\Cc2ccccc2)c1,7